# Computed isomers (isolated molecules, 298.15 K)

## C8H10O2S (±2 kJ/mol)

isomer: ΔH relative to the lowest isomer listed (kJ/mol)
COc1ccc([C@H](O)S)cc1: 0
C=C(C)c1ccc([S@](C)=O)o1: 129
CS(=O)(=O)C1C=CC=CC=C1: 99
CC#CCC(=O)SCC(C)=O: 99

## C10H19Cl (±0.9 kJ/mol)

CC(C)(C)[C@@H]1CC[C@H](Cl)CC1: 1
CC(C)(C)[C@@H]1CC[C@@H](Cl)CC1: 0

## C7H12OS2 (±0.8 kJ/mol)

C1C[C@H]2SCC[C@H]2SCO1: 4
C1C[C@H]2SCC[C@@H]2SCO1: 0

## C19H34N2OSi (±1.4 kJ/mol)

CC[C@H]1CC[C@]23[C@H]1C[C@H]([Si](C)(C)C)CC[C@@]2(OC#N)CCN3C: 0
CC[C@H]1CC[C@]23[C@@H]1C[C@H]([Si](C)(C)C)CC[C@]2(OC#N)CCN3C: 67
CC[C@H]1CC[C@]23[C@@H]1C[C@@H]([Si](C)(C)C)CC[C@]2(OC#N)CCN3C: 62
CC[C@H]1CC[C@]23[C@@H]1C[C@@H]([Si](C)(C)C)CC[C@@]2(OC#N)CCN3C: 1

## C11H16N2O3S (±1.1 kJ/mol)

OC[C@H]1C[C@@H](Sc2ccnnc2)COC[C@@H]1O: 9
OC[C@H]1C[C@H](Sc2ccnnc2)COC[C@@H]1O: 8
OC[C@H]1C[C@@H](Sc2ccnnc2)COC[C@H]1O: 1
OC[C@H]1C[C@H](Sc2ccnnc2)COC[C@H]1O: 0

## C13H18FNO3S (±1.2 kJ/mol)

CS(=O)(=O)[C@]1(F)CCN[C@@H]([C@@H](O)c2ccccc2)C1: 8
CS(=O)(=O)[C@]1(F)CCN[C@@H]([C@H](O)c2ccccc2)C1: 6
CS(=O)(=O)[C@]1(F)CCN[C@H]([C@H](O)c2ccccc2)C1: 0
CS(=O)(=O)[C@]1(F)CCN[C@H]([C@@H](O)c2ccccc2)C1: 1

## C11H11BrClN (±1 kJ/mol)

C=C[C@H](N/C=C/Br)c1ccc(Cl)cc1: 11
C=C[C@H](N/C=C\Br)c1ccc(Cl)cc1: 0

## C16H17NOS (±3 kJ/mol)

Cc1cnc2c(c1)C[C@H](CSc1ccccc1)CO2: 0
O=C(CSC1CCCC1)c1cccc2ccncc12: 10